Geometry (calculated, isolated molecules, Å, at the energy minimum)

CS[C@@H]1CCC[C@H](N[C@H]2CCCO2)N1, C10H20N2OS

34
CS[C@@H]1CCC[C@H](N[C@H]2CCCO2)N1
C 2.74 0.95 -1.31
C 0.51 1.49 -1.86
S 0.44 -3.25 1.09
H -2.82 0.09 2.73
C -1.86 0.01 2.23
H 0.99 2.76 -0.19
H -2.11 1.77 0.98
H 2.93 2.70 -2.54
C -0.61 0.52 0.11
H -0.53 -4.90 -0.28
H 0.53 -1.02 -0.54
C 1.19 2.72 -1.26
H 0.64 -1.09 1.90
H -1.20 -3.30 -0.66
H 2.81 0.71 -0.24
C 2.67 2.46 -1.51
O 1.51 0.45 -1.84
H 3.56 0.47 -1.83
H -1.35 -1.93 3.05
N -0.32 -0.91 0.00
H -2.24 -1.99 1.52
H 0.81 3.63 -1.71
C -1.47 -1.45 2.07
H 0.18 1.05 0.66
C -0.16 -1.56 1.30
N -0.71 1.12 -1.21
H -1.26 0.51 -1.80
H 3.33 3.01 -0.85
H -1.13 0.52 2.86
C -0.91 -3.98 0.14
C -1.92 0.70 0.87
H -2.72 0.28 0.26
H 0.26 1.67 -2.91
H -1.77 -4.20 0.77

Rotational constants (GHz): 0.949, 0.370, 0.305

CS[C@@H]1CCC[C@@H](OC[C@@]2(F)Cc3ccncc3S2)NC1, C15H21FN2OS2

42
CS[C@@H]1CCC[C@@H](OC[C@@]2(F)Cc3ccncc3S2)NC1
C -4.74 0.32 -0.19
H 4.68 2.96 -2.55
C 4.02 -0.67 0.78
H 3.95 -2.78 0.50
H 3.71 -0.70 1.82
H 2.08 0.09 -1.84
H 1.12 -1.84 -1.69
H -1.93 0.76 0.73
H -4.13 0.85 3.09
F -2.83 -2.25 -0.11
H 5.11 -0.72 0.77
C 2.08 0.84 0.04
C -4.64 0.81 2.14
H -6.65 0.73 -1.11
C 3.60 0.68 0.20
H 1.59 0.57 0.98
C -2.53 -0.94 -0.44
C -6.06 0.75 -0.21
N -6.67 1.21 0.89
C 4.12 2.67 -1.67
C -2.59 -0.11 0.84
S -3.82 -0.31 -1.56
C 1.94 -2.07 0.28
S 4.48 0.93 -1.38
H 1.66 -1.74 1.29
H -1.22 -1.60 -2.00
H 3.69 -1.89 -0.98
H 4.46 3.27 -0.82
H 3.96 1.46 0.87
H -2.23 -0.71 1.67
N 1.49 0.05 -1.02
C -4.01 0.35 0.99
H -0.97 0.09 -1.49
C 1.10 -1.31 -0.73
H 3.06 2.84 -1.85
H 1.66 -3.12 0.21
H 1.86 1.89 -0.14
C -5.97 1.23 2.03
C -1.19 -0.92 -1.14
C 3.45 -1.91 0.08
H -6.49 1.60 2.90
O -0.22 -1.35 -0.21

Rotational constants (GHz): 0.588, 0.101, 0.098

CS[C@@H]1CCC[C@H](S(N)(=O)=O)CC1, C8H17NO2S2

30
CS[C@@H]1CCC[C@H](S(N)(=O)=O)CC1
N 1.35 -3.13 0.74
H -1.87 0.99 1.10
O 3.22 -1.90 1.81
C -0.32 -0.48 0.89
H 0.12 1.48 -2.64
S -2.49 0.53 -1.62
C 1.97 -0.21 -0.28
H -1.17 2.37 -0.92
H -3.83 1.34 0.23
H 1.86 -1.08 -0.93
C -0.89 0.91 0.63
C 0.16 0.88 -1.72
C -3.81 1.48 -0.85
H 0.67 -3.75 1.16
H -0.27 1.66 1.12
H -3.70 2.54 -1.08
H -0.73 -0.86 1.83
H 1.56 1.92 -0.43
C 1.53 1.03 -1.06
H 2.16 -3.63 0.40
C -1.03 1.29 -0.85
H 2.27 1.19 -1.85
O 1.05 -2.14 3.00
H 3.03 -0.13 -0.03
S 1.79 -1.94 1.80
H 0.04 -0.16 -2.04
H 1.48 0.30 1.75
H -4.74 1.12 -1.26
H -0.63 -1.17 0.10
C 1.20 -0.45 1.01

Rotational constants (GHz): 1.272, 0.318, 0.288

CS[C@@H]1CCC[C@@](S)(S(=O)(=O)N[C@H]2CCNCN2)C1, C11H23N3O2S3

42
CS[C@@H]1CCC[C@@](S)(S(=O)(=O)N[C@H]2CCNCN2)C1
S 0.64 1.84 -2.53
H -0.54 2.55 0.46
C -0.75 -0.56 -2.89
C -0.03 0.31 -1.84
O -2.22 1.58 -1.19
N -1.12 2.97 3.83
H 0.21 -0.00 1.76
H -1.49 -1.19 -2.40
H -0.20 -1.94 -4.45
H -0.04 -2.14 -0.70
C 1.15 -0.44 -1.20
H 2.05 -0.23 -1.79
N -0.45 1.55 0.56
H -2.04 0.21 2.29
C 0.91 -1.95 -1.20
H 1.63 2.10 1.98
H -0.89 2.50 4.70
S 2.20 -2.71 -0.19
C -0.21 0.99 1.91
C 0.27 -1.44 -3.61
H 0.60 -4.47 0.16
H -1.28 0.09 -3.59
C -2.01 2.11 3.08
N -1.39 0.84 2.74
O -1.67 -0.51 0.03
C 0.87 -2.48 -2.64
C 0.78 1.90 2.63
S -1.26 0.72 -0.57
H 1.69 -4.85 -1.20
H -2.90 1.90 3.68
H 1.88 -2.74 -2.96
H 0.28 -3.39 -2.67
H -0.14 3.82 2.22
H 1.14 1.35 3.50
H 2.27 -4.97 0.47
H -2.33 2.67 2.19
C 1.62 -4.41 -0.20
H 1.05 -0.80 -4.02
H 1.34 -0.07 -0.20
H 0.80 3.78 3.69
C 0.11 3.19 3.08
H -0.54 2.33 -2.95

Rotational constants (GHz): 0.418, 0.202, 0.164

CS[C@@H]1CCC[C@](S)(S(=O)(=O)N[C@@H]2CCNCN2)C1, C11H23N3O2S3

42
CS[C@@H]1CCC[C@](S)(S(=O)(=O)N[C@@H]2CCNCN2)C1
H 1.04 3.08 1.85
H 3.84 2.20 -0.78
H 1.17 -0.93 1.30
C 2.03 2.61 1.91
C -2.78 -4.78 -1.51
H -2.63 0.24 2.13
C 2.90 3.94 0.11
C -2.48 -2.47 0.00
H 3.71 4.61 -0.16
H -3.82 -1.89 1.59
S 0.68 -1.94 0.57
C -2.13 -0.54 1.55
O -0.46 0.99 -2.14
H 2.49 -0.11 -1.06
H 3.94 3.26 1.73
N 3.01 3.60 1.52
N 1.75 0.57 -1.16
H -2.12 -4.42 -2.30
C 2.87 2.71 -0.80
H 2.67 3.00 -1.84
H 1.97 4.50 -0.02
H -2.13 -1.23 -1.70
H 2.20 2.32 2.95
H -1.77 0.78 -0.11
H -0.44 0.72 1.06
C -3.16 -1.41 0.86
O 0.78 -1.11 -2.63
H -3.80 -0.79 0.21
C 1.79 1.75 -0.32
C -1.54 -1.83 -1.01
H 0.82 2.23 -0.42
H -1.92 -3.15 0.65
C -1.19 0.12 0.55
N 1.97 1.40 1.09
C -0.50 -0.91 -0.34
S 0.37 -0.09 -1.72
H -1.55 -1.14 2.26
H 2.87 0.92 1.19
H -2.19 -5.28 -0.73
H -3.48 -5.50 -1.94
H -1.02 -2.59 -1.60
S -3.77 -3.45 -0.81

Rotational constants (GHz): 0.647, 0.155, 0.143

CS[C@@H]1CCC[C@@H]([N+](=O)[O-])[C@@H]1[C@@H](O)n1cncn1, C10H16N4O3S

34
CS[C@@H]1CCC[C@@H]([N+](=O)[O-])[C@@H]1[C@@H](O)n1cncn1
S 1.54 -1.43 0.36
C -0.42 -1.72 -2.25
C -0.17 -0.84 0.10
H -0.63 -0.82 1.08
H -1.48 0.06 -2.83
N -1.19 1.57 2.14
H 1.65 1.29 0.50
H -2.14 1.32 3.99
H -1.02 -2.36 -2.89
H -2.00 -1.45 -0.81
O 1.11 2.48 -3.08
C 0.33 0.65 -1.87
H -0.03 -0.25 -3.79
H 1.84 0.79 2.95
C 0.60 1.56 0.49
O 0.53 2.89 0.09
C -0.18 0.61 -0.43
N 0.16 2.02 -2.47
H 2.17 -3.03 1.96
H -1.23 0.93 -0.44
N -0.04 0.91 3.98
H -0.92 -2.78 -0.43
C 0.78 1.00 2.95
H 1.40 0.46 -1.92
C -0.95 -1.77 -0.82
C -0.45 -0.30 -2.78
H 0.55 -3.38 1.36
N 0.12 1.39 1.85
H 0.80 -2.08 2.55
C 1.22 -2.59 1.69
H 0.60 -2.11 -2.27
O -0.93 2.55 -2.36
C -1.23 1.27 3.43
H -0.40 3.14 -0.01

Rotational constants (GHz): 0.516, 0.348, 0.251